Calculated enthalpies of isomers (isolated molecules, 298.15 K, ±0.009 eV)

**C12H20N4OS2**

{"isomer": "OCCSc1[nH]nnc1N/C=C(/S)C1CCCCC1", "relative_enthalpy_ev": 0.363}
{"isomer": "OCCSc1[nH]nnc1N/C=C(\\S)C1CCCCC1", "relative_enthalpy_ev": 0.000}

**C5H7Br**

{"isomer": "C=C[C@H]1C[C@H]1Br", "relative_enthalpy_ev": 0.048}
{"isomer": "C=C[C@H]1C[C@@H]1Br", "relative_enthalpy_ev": 0.000}

**C7H10O4**

{"isomer": "CC(=O)C/C=C\\CC(=O)OO", "relative_enthalpy_ev": 0.046}
{"isomer": "CC(=O)C/C=C/CC(=O)OO", "relative_enthalpy_ev": 0.000}

**C10H10ClN**

{"isomer": "ClC/N=C\\C=C/c1ccccc1", "relative_enthalpy_ev": 0.255}
{"isomer": "ClC/N=C/C=C\\c1ccccc1", "relative_enthalpy_ev": 0.129}
{"isomer": "ClC/N=C\\C=C\\c1ccccc1", "relative_enthalpy_ev": 0.111}
{"isomer": "ClC/N=C/C=C/c1ccccc1", "relative_enthalpy_ev": 0.000}